Geometry, calculated (isolated molecules, Å, at the energy minimum)

40
C14H17BN2O6
H 1.5957 5.2758 0.5168
C 0.5317 -4.4745 -1.5853
H -1.7632 3.5639 0.7716
H 2.0450 -0.0351 -2.9835
H 0.5953 4.0071 -0.2050
O -0.7524 0.6593 0.9768
C -0.1656 -2.5909 -0.2890
H -0.1706 5.7698 2.1591
H -1.4317 2.2785 2.8616
C 0.7704 -3.1905 -1.1349
C -0.8883 -0.5641 0.4434
O -0.0552 -7.0429 -2.4002
C 0.5259 2.5704 2.0083
O 1.4124 3.6334 1.6583
C 0.8292 4.5335 0.7298
H -1.9244 -0.8595 0.3197
C -1.4320 4.0939 1.6709
O -1.9565 -7.0994 -1.2160
H -0.3723 -7.9324 -2.5999
N -1.2806 -3.2038 0.1192
C -0.6289 -5.1228 -1.1659
H 2.6496 -0.3306 -1.3255
C -0.4315 5.1755 1.2807
H 2.9637 1.2141 -2.1016
N 0.1125 -1.2925 0.1736
H 1.6566 -2.6429 -1.4159
H -0.8517 5.8513 0.5340
C -0.9727 -6.5021 -1.5715
C -0.7660 3.1081 2.6243
C -1.4976 -4.4427 -0.3169
H -0.5185 3.6178 3.5579
H 1.2286 -4.9742 -2.2412
C 2.2392 0.4067 -2.0128
H 1.0638 2.0084 2.7818
H -2.3201 4.5307 2.1278
H -2.3999 -4.9329 0.0233
C 0.9713 0.9434 -1.4356
O -0.1039 0.9545 -1.9628
O 1.1876 1.5060 -0.2096
B 0.3051 1.5318 0.8343
SMILES: CC(=O)OB(O/C=N/c1ccc(C(=O)O)cn1)[C@@H]1CCCCO1